Calculated reaction thermochemistry (isolated molecules, 298.15 K, ±0.6 kcal/mol)

| reaction | ΔH (kcal/mol) | ΔG (kcal/mol) |
| --- | --- | --- |
| ON=Cc1ccnnc1 + chlorine (ClCl) → ON=Cc1cnncc1Cl + hydrogen chloride (Cl) | -27.6 | -27.3 |
| ON=Cc1ccnnc1 + chlorine (ClCl) → ON=Cc1cnnc(Cl)c1 + hydrogen chloride (Cl) | -28.8 | -28.4 |
| ON=Cc1ccnnc1 + methane (C) → C=NO + Cc1ccnnc1 | 6.5 | 4.1 |
| ON=Cc1ccnnc1 + nitric acid (O[N+](=O)[O-]) → O=[N+]([O-])c1cc(C=NO)cnn1 + water (O) | -25.0 | -23.7 |
| ON=Cc1ccnnc1 + hydrogen ([H][H]) → ONCc1ccnnc1 | -12.8 | -4.3 |
| ON=Cc1ccnnc1 + nitric acid (O[N+](=O)[O-]) → O=[N+]([O-])c1nnccc1C=NO + water (O) | -22.9 | -21.8 |